# Enthalpies of homolysis (calculated, isolated molecules, 298.15 K, ±0.5 kcal/mol)

## C#CN1CCN(O)CC1

bond: radicals formed | enthalpy of homolysis (kcal/mol)
N-O: C#CN1CC[N]CC1 + hydroxyl radical, [OH] | 62.8
O-H: C#CN1CCN([O])CC1 + hydrogen atom, [H] | 75.8
C-H: C#CN1[CH]CN(O)CC1 + hydrogen atom, [H] | 94.4
C-H: C#CN1C[CH]N(O)CC1 + hydrogen atom, [H] | 96.6
C-H: [C]#CN1CCN(O)CC1 + hydrogen atom, [H] | 114.0
C-N: [C]#C + ON1CC[N]CC1 | 114.5

## CC(=O)CC#CCCO

C-C: acetyl radical, C[C]=O + [CH2]C#CCCO | 72.7
C-C: [CH2]C#CCC(C)=O + [CH2]O | 77.7
C-H: CC(=O)[CH]C#CCCO + hydrogen atom, [H] | 83.4
C-C: methyl radical, [CH3] + O=[C]CC#CCCO | 86.0
C-H: CC(=O)CC#C[CH]CO + hydrogen atom, [H] | 90.8
C-H: CC(=O)CC#CC[CH]O + hydrogen atom, [H] | 95.3
C-H: [CH2]C(=O)CC#CCCO + hydrogen atom, [H] | 96.4
C-O: [CH2]CC#CCC(C)=O + hydroxyl radical, [OH] | 97.3
O-H: CC(=O)CC#CCC[O] + hydrogen atom, [H] | 107.3
C-C: [CH2]C(C)=O + [C]#CCCO | 119.0
C-C: [C]#CCC(C)=O + [CH2]CO | 127.7

## CC1CC(F)CO1

C-C: methyl radical, [CH3] + FC1C[CH]OC1 | 87.3
C-H: CC1CC(F)[CH]O1 + hydrogen atom, [H] | 92.2
C-H: C[C]1CC(F)CO1 + hydrogen atom, [H] | 93.8
C-H: CC1[CH]C(F)CO1 + hydrogen atom, [H] | 100.0
C-H: CC1C[C](F)CO1 + hydrogen atom, [H] | 100.8
C-H: [CH2]C1CC(F)CO1 + hydrogen atom, [H] | 102.7
C-F: CC1C[CH]CO1 + fluorine atom, [F] | 113.1

## CCC=C(O)CC=O

C-C: [CH2]C(O)=CCC + formyl radical, [CH]=O | 70.6
C-C: methyl radical, [CH3] + [CH2]C=C(O)CC=O | 73.5
C-H: CCC=C(O)[CH]C=O + hydrogen atom, [H] | 74.0
O-H: CCC=C([O])CC=O + hydrogen atom, [H] | 82.3
C-H: C[CH]C=C(O)CC=O + hydrogen atom, [H] | 84.3
C-H: CCC=C(O)C[C]=O + hydrogen atom, [H] | 89.8
C-C: CCC=[C]O + [CH2]C=O | 95.3
C-H: [CH2]CC=C(O)CC=O + hydrogen atom, [H] | 101.5
C-C: ethyl radical, [CH2]C + [CH]=C(O)CC=O | 102.9
C-O: CCC=[C]CC=O + hydroxyl radical, [OH] | 110.2
C-H: CC[C]=C(O)CC=O + hydrogen atom, [H] | 111.3